Deprotonation enthalpy by substituent (computed, gas phase, 298.15 K, from a machine-learned potential, ±0.5 kcal/mol)

substituent: molecule, product, deprotonation enthalpy (kcal/mol)
nitro: COCC(O)C[N+](=O)[O-], COCC(O)[CH-][N+](=O)[O-], 346.1
formyl: COCC(O)CC=O, COCC(O)[CH-]C=O, 354.3
acetyl: COCC(O)CC(C)=O, COCC(O)[CH-]C(C)=O, 356.9
carboxy: COCC(O)CC(=O)O, COCC(O)[CH-]C(=O)O, 358.8
methylsulfonyl: COCC(O)CS(C)(=O)=O, COCC(O)[CH-]S(C)(=O)=O, 361.8
methoxycarbonyl: COCC(O)CC(=O)OC, COCC(O)[CH-]C(=O)OC, 363.7
carbamoyl: COCC(O)CC(N)=O, COCC(O)[CH-]C(N)=O, 364.7
cyano: COCC(O)CC#N, COCC(O)[CH-]C#N, 366.9